Reaction energies (calculated, isolated molecules, 298.15 K, ±2 kJ/mol)

reaction: type, ΔH (kJ/mol), Gibbs energy of reaction (kJ/mol), log10 K
NC1CCC(O)CC1 + ClCl → NC1(Cl)CCC(O)CC1 + Cl: chlorination of a saturated carbon, -157, -153, 26.9
[C-]#[N+]CCOC + ClCl → [C-]#[N+]C(Cl)COC + Cl: chlorination of a saturated carbon, -105, -103, 18.0
NC(=O)C1COO1 + O → N + O=C(O)C1COO1: hydrolysis of the C(=O)-N bond, 23, 24, -4.2
CS(=O)CCBr + C → CCBr + CS(C)=O: exchange of groups with methane, 7, 0, -0.0
CCC(C)(C)N(C)C + C → CC + CCC(C)N(C)C: exchange of groups with methane, 13, 6, -1.1
C=CCC(C)CC=C + O → C=CCC(C)CC(C)O: addition of water to the C=C bond, -47, 2, -0.3